## Calculated enthalpies of isomers of C12H8FNS (gas phase, 298.15 K, ±0.7 kcal/mol)

isomer	enthalpy above the lowest of these (kcal/mol)
N#CCc1ccc(-c2ccc(F)cc2)s1	0.0
N#Cc1ccc(-c2ccc(CF)s2)cc1	0.2